## Geometry of O=C(O)[C@@]1(Oc2cccc(Cl)n2)CCC[C@@H]2COCC[C@H]21, C15H18ClNO4, calculated (isolated molecules, Å, at the energy minimum)

Rotational constants (GHz): 0.595, 0.177, 0.160

39
O=C(O)[C@@]1(Oc2cccc(Cl)n2)CCC[C@@H]2COCC[C@H]21 C15H18ClNO4
O -0.214 1.263 -2.083
C -1.280 1.020 1.820
O 0.273 -1.108 -0.814
H -2.815 1.597 3.225
C -0.166 0.865 2.845
H 2.214 -3.545 -4.013
H -0.290 1.595 3.648
C 1.198 1.022 2.191
H -1.248 2.029 1.397
H 1.385 -0.963 1.396
H 2.325 0.238 0.518
O -3.712 0.916 1.556
H 0.398 -3.151 -2.334
C -2.331 0.064 -0.245
C -1.127 -0.001 0.691
H -0.244 -0.128 3.300
C -3.607 -0.089 0.563
C 1.210 -2.455 -2.473
H -2.268 -0.715 -1.004
N 2.220 -0.380 -1.819
O 0.777 2.391 -0.426
Cl 4.396 0.612 -2.837
H -2.664 -0.152 2.974
H 1.326 2.049 1.854
H -1.115 -0.996 1.155
H 0.711 3.075 -1.106
H -3.638 -1.078 1.040
C 3.234 -1.715 -3.535
C 3.168 -0.604 -2.717
C 2.216 -2.659 -3.395
H 1.990 0.822 2.915
C -2.642 0.828 2.474
H -4.486 0.014 -0.069
C 1.374 0.063 1.016
C 1.264 -1.287 -1.707
H 4.037 -1.832 -4.245
C 0.241 0.090 -0.018
C 0.253 1.282 -0.977
H -2.361 1.024 -0.761